Reaction energies (computed, isolated molecules, 298.15 K, from a machine-learned potential, ±4 kJ/mol)

| reaction | type | heat of reaction (kJ/mol) | Gibbs energy of reaction (kJ/mol) |
| --- | --- | --- | --- |
| CSc1cc2ccc(N(C)C)cc2o1 + ClCl (chlorine) = CSc1cc2cc(Cl)c(N(C)C)cc2o1 + Cl (hydrogen chloride) | chlorination of the aromatic ring | -113.8 | -108.8 |